Calculated acidities (gas phase, 298.15 K, ±0.5 kcal/mol):

O=C(O)CC(=O)C1CO1

{"ion_formed": "O=C(O)[CH-]C(=O)C1CO1", "atom": "C", "deprotonation_enthalpy_kcal_per_mol": 326.1}
{"ion_formed": "O=C([O-])CC(=O)C1CO1", "atom": "O", "deprotonation_enthalpy_kcal_per_mol": 332.7}

C1Cc2nn[nH]c2CS1

{"ion_formed": "C1Cc2nn[n-]c2CS1", "atom": "N", "deprotonation_enthalpy_kcal_per_mol": 338.0}

CC(=O)OC(=O)CC(=O)C(C)=O

{"ion_formed": "CC(=O)OC(=O)[CH-]C(=O)C(C)=O", "atom": "C", "deprotonation_enthalpy_kcal_per_mol": 324.7}
{"ion_formed": "[CH2-]C(=O)C(=O)CC(=O)OC(C)=O", "atom": "C", "deprotonation_enthalpy_kcal_per_mol": 338.5}
{"ion_formed": "[CH2-]C(=O)OC(=O)CC(=O)C(C)=O", "atom": "C", "deprotonation_enthalpy_kcal_per_mol": 342.7}

COC(=O)CC(=O)C=CCC(C)C

{"ion_formed": "COC(=O)[CH-]C(=O)C=CCC(C)C", "atom": "C", "deprotonation_enthalpy_kcal_per_mol": 341.6}

CC(=O)Nc1cc(S(C)(=O)=O)ccn1

{"ion_formed": "CC(=O)[N-]c1cc(S(C)(=O)=O)ccn1", "atom": "N", "deprotonation_enthalpy_kcal_per_mol": 339.9}
{"ion_formed": "[CH2-]S(=O)(=O)c1ccnc(NC(C)=O)c1", "atom": "C", "deprotonation_enthalpy_kcal_per_mol": 355.5}
{"ion_formed": "[CH2-]C(=O)Nc1cc(S(C)(=O)=O)ccn1", "atom": "C", "deprotonation_enthalpy_kcal_per_mol": 355.8}

CC(=O)Nc1nc(N(C)C)co1

{"ion_formed": "CC(=O)[N-]c1nc(N(C)C)co1", "atom": "N", "deprotonation_enthalpy_kcal_per_mol": 343.9}
{"ion_formed": "[CH2-]C(=O)Nc1nc(N(C)C)co1", "atom": "C", "deprotonation_enthalpy_kcal_per_mol": 364.8}

C=Cc1ccc2nc(Cc3ccccc3)[nH]c2c1

{"ion_formed": "C=Cc1ccc2nc(Cc3ccccc3)[n-]c2c1", "atom": "N", "deprotonation_enthalpy_kcal_per_mol": 336.6}

CN(C)COC(=O)CC(=O)O

{"ion_formed": "CN(C)COC(=O)CC(=O)[O-]", "atom": "O", "deprotonation_enthalpy_kcal_per_mol": 334.1}
{"ion_formed": "CN(C)COC(=O)[CH-]C(=O)O", "atom": "C", "deprotonation_enthalpy_kcal_per_mol": 334.3}